Computed heats of reaction (isolated molecules, 298.15 K, ±2 kJ/mol)

{"reaction": "C=CC(=C)F + hydrogen bromide, Br -> C=CC(C)(F)Br", "reaction_enthalpy_kj_per_mol": -61.3}
{"reaction": "C=CC(=C)F + hydrogen, [H][H] -> C=C(F)CC", "reaction_enthalpy_kj_per_mol": -118.6}
{"reaction": "C=CC(=C)F + hydrogen bromide, Br -> C=CC(F)CBr", "reaction_enthalpy_kj_per_mol": -43.8}
{"reaction": "C=CC(=C)F + hydrogen chloride, Cl -> C=CC(F)CCl", "reaction_enthalpy_kj_per_mol": -34.6}
{"reaction": "C=CC(=C)F + methane, C -> ethylene, C=C + C=C(C)F", "reaction_enthalpy_kj_per_mol": 27.3}
{"reaction": "C=CC(=C)F + water, O -> C=C(F)C(C)O", "reaction_enthalpy_kj_per_mol": -35.0}
{"reaction": "C=CC(=C)F + 1,3-butadiene, C=CC=C -> C=CC1(F)CC=CCC1", "reaction_enthalpy_kj_per_mol": -160.0}
{"reaction": "C=CC(=C)F + hydrogen, [H][H] -> C=CC(C)F", "reaction_enthalpy_kj_per_mol": -108.9}
{"reaction": "COC(=O)CS(C)=O + methane, C -> methyl acetate, COC(C)=O + dimethyl sulfoxide, CS(C)=O", "reaction_enthalpy_kj_per_mol": 1.0}
{"reaction": "COC(=O)CS(C)=O + chlorine, ClCl -> COC(=O)CS(=O)CCl + hydrogen chloride, Cl", "reaction_enthalpy_kj_per_mol": -107.1}
{"reaction": "COC(=O)CS(C)=O + chlorine, ClCl -> COC(=O)C(Cl)S(C)=O + hydrogen chloride, Cl", "reaction_enthalpy_kj_per_mol": -100.5}
{"reaction": "COC(=O)CS(C)=O + water, O -> methanol, CO + CS(=O)CC(=O)O", "reaction_enthalpy_kj_per_mol": 11.7}
{"reaction": "COC(=O)CS(C)=O + methane, C -> CCS(C)=O + methyl formate, COC=O", "reaction_enthalpy_kj_per_mol": 27.3}
{"reaction": "C#CCC=NCC#C + hydrogen, [H][H] -> C#CCN=CCC=C", "reaction_enthalpy_kj_per_mol": -171.2}
{"reaction": "C#CCC=NCC#C + hydrogen, [H][H] -> C#CCCNCC#C", "reaction_enthalpy_kj_per_mol": -98.9}
{"reaction": "C#CCC=NCC#C + methane, C -> acetylene, C#C + C#CCC=NCC", "reaction_enthalpy_kj_per_mol": 14.8}
{"reaction": "C#CCC=NCC#C + chlorine, ClCl -> C#CCN=CC(Cl)C#C + hydrogen chloride, Cl", "reaction_enthalpy_kj_per_mol": -104.9}
{"reaction": "C#CCC=NCC#C + chlorine, ClCl -> C#CCC=NC(Cl)C#C + hydrogen chloride, Cl", "reaction_enthalpy_kj_per_mol": -118.7}
{"reaction": "C#CCC=NCC#C + methane, C -> propyne, C#CC + C#CCC=NC", "reaction_enthalpy_kj_per_mol": 0.6}
{"reaction": "C#CCC=NCC#C + hydrogen, [H][H] -> C#CCC=NCC=C", "reaction_enthalpy_kj_per_mol": -177.5}
{"reaction": "C=CC(=O)CCO + water, O -> O=C(CCO)CCO", "reaction_enthalpy_kj_per_mol": -33.3}
{"reaction": "C=CC(=O)CCO + water, O -> CC(O)C(=O)CCO", "reaction_enthalpy_kj_per_mol": -51.7}
{"reaction": "C=CC(=O)CCO + hydrogen cyanide, C#N -> C=CC(O)(C#N)CCO", "reaction_enthalpy_kj_per_mol": -37.5}
{"reaction": "C=CC(=O)CCO + hydrogen chloride, Cl -> O=C(CCO)CCCl", "reaction_enthalpy_kj_per_mol": -57.9}
{"reaction": "C=CC(=O)CCO + methanol, CO -> C=CC(O)(CCO)OC", "reaction_enthalpy_kj_per_mol": -23.8}
{"reaction": "C=CC(=O)CCO + hydrogen bromide, Br -> O=C(CCO)CCBr", "reaction_enthalpy_kj_per_mol": -66.8}
{"reaction": "C=CC(=O)CCO + bromine, BrBr -> O=C(CCO)C(Br)CBr", "reaction_enthalpy_kj_per_mol": -108.2}
{"reaction": "C=CC(=O)CCO + methane, C -> acrolein, C=CC=O + 1-propanol, CCCO", "reaction_enthalpy_kj_per_mol": 44.5}
{"reaction": "FC1Cc2[nH]cnc21 + nitric acid, O[N+](=O)[O-] -> O=[N+]([O-])c1nc2c([nH]1)CC2F + water, O", "reaction_enthalpy_kj_per_mol": -108.1}
{"reaction": "FC1Cc2[nH]cnc21 + chlorine, ClCl -> FC1c2nc[nH]c2C1Cl + hydrogen chloride, Cl", "reaction_enthalpy_kj_per_mol": -121.5}
{"reaction": "FC1Cc2[nH]cnc21 + chlorine, ClCl -> FC1(Cl)Cc2[nH]cnc21 + hydrogen chloride, Cl", "reaction_enthalpy_kj_per_mol": -127.0}
{"reaction": "FC1Cc2[nH]cnc21 + chlorine, ClCl -> FC1Cc2[nH]c(Cl)nc21 + hydrogen chloride, Cl", "reaction_enthalpy_kj_per_mol": -114.3}
{"reaction": "C=CCN=C + water, O -> C=NCCCO", "reaction_enthalpy_kj_per_mol": -48.8}
{"reaction": "C=CCN=C + hydrogen bromide, Br -> C=NCC(C)Br", "reaction_enthalpy_kj_per_mol": -85.7}
{"reaction": "C=CCN=C + water, O -> C=NCC(C)O", "reaction_enthalpy_kj_per_mol": -63.9}
{"reaction": "C=CCN=C + 1,3-butadiene, C=CC=C -> C=NCC1CC=CCC1", "reaction_enthalpy_kj_per_mol": -169.6}
{"reaction": "C=CCN=C + hydrogen, [H][H] -> C=NCCC", "reaction_enthalpy_kj_per_mol": -131.0}
{"reaction": "C=CCN=C + chlorine, ClCl -> C=CC(Cl)N=C + hydrogen chloride, Cl", "reaction_enthalpy_kj_per_mol": -124.1}
{"reaction": "C=CCN=C + hydrogen bromide, Br -> C=NCCCBr", "reaction_enthalpy_kj_per_mol": -79.7}
{"reaction": "C=CCN=C + hydrogen, [H][H] -> C=CCNC", "reaction_enthalpy_kj_per_mol": -99.9}
{"reaction": "C#CCNCC(C)(C)C + methane, C -> propyne, C#CC + CNCC(C)(C)C", "reaction_enthalpy_kj_per_mol": 11.4}
{"reaction": "C#CCNCC(C)(C)C + chlorine, ClCl -> C#CCNCC(C)(C)CCl + hydrogen chloride, Cl", "reaction_enthalpy_kj_per_mol": -123.3}
{"reaction": "C#CCNCC(C)(C)C + methane, C -> C#CCNCC + isobutane, CC(C)C", "reaction_enthalpy_kj_per_mol": 20.3}
{"reaction": "C#CCNCC(C)(C)C + chlorine, ClCl -> C#CCNC(Cl)C(C)(C)C + hydrogen chloride, Cl", "reaction_enthalpy_kj_per_mol": -146.9}
{"reaction": "C#CCNCC(C)(C)C + hydrogen, [H][H] -> C=CCNCC(C)(C)C", "reaction_enthalpy_kj_per_mol": -171.1}
{"reaction": "C#CC(C)CCBr + ammonia, N -> C#CC(C)CCN + hydrogen bromide, Br", "reaction_enthalpy_kj_per_mol": 25.6}
{"reaction": "C#CC(C)CCBr + hydrogen, [H][H] -> C=CC(C)CCBr", "reaction_enthalpy_kj_per_mol": -168.5}
{"reaction": "C#CC(C)CCBr + methane, C -> C#CCCCBr + ethane, CC", "reaction_enthalpy_kj_per_mol": 16.9}
{"reaction": "C#CC(C)CCBr + methane, C -> propyne, C#CC + CCCCBr", "reaction_enthalpy_kj_per_mol": 16.3}
{"reaction": "C#CC(C)CCBr + chlorine, ClCl -> C#CC(CCl)CCBr + hydrogen chloride, Cl", "reaction_enthalpy_kj_per_mol": -114.0}
{"reaction": "C#CC(C)CCBr + hydrogen chloride, Cl -> C#CC(C)CCCl + hydrogen bromide, Br", "reaction_enthalpy_kj_per_mol": 9.2}
{"reaction": "C#CC(C)CCBr + chlorine, ClCl -> C#CC(C)CC(Cl)Br + hydrogen chloride, Cl", "reaction_enthalpy_kj_per_mol": -111.4}
{"reaction": "C#CC(C)CCBr -> C#CC(C)C=C + hydrogen bromide, Br", "reaction_enthalpy_kj_per_mol": 77.0}